# Conformers, calculated (isolated molecules, atoms numbered as in the SMILES, hydrogens last, from a machine-learned potential, ±0.4 kJ/mol)

## C=C[C@@H]1C[C@H](NS(=O)(=O)c2ncc(Cl)cc2N)C[C@H]1F

conformer	shape	ΔE (kJ/mol)
1	C1-C2-C3-C4 -121°; C4-C5-N6-S7 155°; C5-N6-S7-O8 51°; N6-S7-C10-N11 -38°; C15-C16-N17-H31 19°; hydrogen bond N17-H···O8 1.99 Å	0.00
2	C1-C2-C3-C4 -6°; C4-C5-N6-S7 74°; C5-N6-S7-O8 42°; N6-S7-C10-N11 -43°; C15-C16-N17-H31 18°; hydrogen bond N17-H···O8 1.97 Å	0.95
3	C1-C2-C3-C4 -7°; C4-C5-N6-S7 161°; C5-N6-S7-O8 -175°; N6-S7-C10-N11 44°; C15-C16-N17-H31 -164°; hydrogen bond N17-H···O9 1.96 Å	1.14
4	C1-C2-C3-C4 -122°; C4-C5-N6-S7 86°; C5-N6-S7-O8 -51°; N6-S7-C10-N11 37°; C15-C16-N17-H31 -18°; hydrogen bond N17-H···O8 2.00 Å	1.26
5	C1-C2-C3-C4 -6°; C4-C5-N6-S7 90°; C5-N6-S7-O8 -50°; N6-S7-C10-N11 36°; C15-C16-N17-H31 -162°; hydrogen bond N17-H···O8 2.00 Å	1.51

## C=C[C@@H]1C[C@@](Nc2n[nH]c(C)n2)(OC)CO[C@@H]1N

conformer	shape	ΔE (kJ/mol)
1	C1-C2-C3-C4 3°; C4-C5-N6-C7 44°; C5-N6-C7-N8 23°; C4-C5-O13-C14 173°; O16-C17-N18-H36 -165°; C2 on C3 equatorial; N6 on C5 equatorial; O13 on C5 axial; N18 on C17 axial	0.00
2	C1-C2-C3-C4 -6°; C4-C5-N6-C7 -179°; C5-N6-C7-N8 -134°; C4-C5-O13-C14 160°; O16-C17-N18-H36 -76°; C2 on C3 equatorial; N6 on C5 equatorial; O13 on C5 axial; N18 on C17 axial	0.98
3	C1-C2-C3-C4 5°; C4-C5-N6-C7 45°; C5-N6-C7-N8 -26°; C4-C5-O13-C14 -65°; O16-C17-N18-H36 71°; C2 on C3 equatorial; N6 on C5 equatorial; O13 on C5 axial; N18 on C17 axial	1.00
4	C1-C2-C3-C4 -129°; C4-C5-N6-C7 -49°; C5-N6-C7-N8 138°; C4-C5-O13-C14 164°; O16-C17-N18-H36 175°; C2 on C3 equatorial; N6 on C5 equatorial; O13 on C5 axial; N18 on C17 axial	2.68
5	C1-C2-C3-C4 -122°; C4-C5-N6-C7 177°; C5-N6-C7-N8 30°; C4-C5-O13-C14 -65°; O16-C17-N18-H36 -64°	7.35

## C=C[C@@H]1C[C@](Nc2n[nH]c(C)n2)(OC)CO[C@H]1N

conformer	shape	ΔE (kJ/mol)
1	C1-C2-C3-C4 126°; C4-C5-N6-C7 -43°; C5-N6-C7-N8 136°; C4-C5-O13-C14 163°; O16-C17-N18-H36 -50°; C2 on C3 equatorial; N6 on C5 axial; O13 on C5 equatorial; N18 on C17 equatorial	0.00
2	C1-C2-C3-C4 -124°; C4-C5-N6-C7 -45°; C5-N6-C7-N8 -40°; C4-C5-O13-C14 164°; O16-C17-N18-H36 60°; C2 on C3 equatorial; N6 on C5 axial; O13 on C5 equatorial; N18 on C17 equatorial	5.44
3	C1-C2-C3-C4 -111°; C4-C5-N6-C7 -175°; C5-N6-C7-N8 142°; C4-C5-O13-C14 69°; O16-C17-N18-H36 58°	12.78
4	C1-C2-C3-C4 113°; C4-C5-N6-C7 -23°; C5-N6-C7-N8 147°; C4-C5-O13-C14 72°; O16-C17-N18-H36 35°; C2 on C3 equatorial; N6 on C5 axial; O13 on C5 equatorial; N18 on C17 equatorial	14.70
5	C1-C2-C3-C4 -114°; C4-C5-N6-C7 54°; C5-N6-C7-N8 30°; C4-C5-O13-C14 -166°; O16-C17-N18-H36 -65°; C2 on C3 axial; N6 on C5 equatorial; O13 on C5 axial; N18 on C17 axial	16.21

## C=C[C@@H]1C[C@](O)(C(F)F)CCN1CCO

conformer	shape	ΔE (kJ/mol)
1	C1-C2-C3-C4 -108°; C4-C5-O6-H22 -57°; C4-C5-C7-F8 61°; C11-N12-C13-C14 -79°; N12-C13-C14-O15 -52°; C2 on C3 equatorial; O6 on C5 axial; C7 on C5 equatorial; C13 on N12 equatorial; hydrogen bond O15-H···N12 2.20 Å	0.00
2	C1-C2-C3-C4 -6°; C4-C5-O6-H22 179°; C4-C5-C7-F8 177°; C11-N12-C13-C14 80°; N12-C13-C14-O15 52°; C2 on C3 equatorial; O6 on C5 axial; C7 on C5 equatorial; C13 on N12 axial; hydrogen bond O15-H···N12 2.18 Å	9.38
3	C1-C2-C3-C4 100°; C4-C5-O6-H22 -68°; C4-C5-C7-F8 -176°; C11-N12-C13-C14 -78°; N12-C13-C14-O15 -50°; C2 on C3 equatorial; O6 on C5 axial; C7 on C5 equatorial; C13 on N12 equatorial; hydrogen bond O15-H···N12 2.18 Å	10.99
4	C1-C2-C3-C4 -111°; C4-C5-O6-H22 176°; C4-C5-C7-F8 -65°; C11-N12-C13-C14 69°; N12-C13-C14-O15 -73°; C2 on C3 equatorial; O6 on C5 axial; C7 on C5 equatorial; C13 on N12 equatorial	15.40
5	C1-C2-C3-C4 -108°; C4-C5-O6-H22 160°; C4-C5-C7-F8 54°; C11-N12-C13-C14 -85°; N12-C13-C14-O15 72°; C2 on C3 equatorial; O6 on C5 axial; C7 on C5 equatorial; C13 on N12 equatorial	22.89